# Vibrations (computed, gas phase, harmonic)

## CS(=O)(=O)N1CCO[C@H](Cc2ccccc2)C1, C12H17NO3S

Frequencies (harmonic, cm-1): 22, 33, 50, 68, 89, 138, 158, 205, 213, 238, 263, 286, 319, 340, 346, 386, 411, 443, 475, 487, 510, 524, 534, 583, 622, 630, 710, 732, 768, 800, 832, 836, 858, 900, 928, 932, 973, 977, 987, 999, 1005, 1019, 1020, 1051, 1067, 1100, 1107, 1127, 1144, 1158, 1172, 1200, 1201, 1212, 1227, 1236, 1257, 1295, 1313, 1336, 1348, 1355, 1361, 1366, 1390, 1396, 1408, 1415, 1426, 1463, 1470, 1478, 1489, 1490, 1498, 1503, 1534, 1633, 1655, 2973, 2986, 2999, 3023, 3042, 3060, 3092, 3119, 3131, 3134, 3166, 3168, 3168, 3181, 3191, 3199, 3208
Zero-point energy: 177.8 kcal/mol
Entropy at 298.15 K (vibrations below 60 cm^-1 counted as 60): 528.6 J/(mol K)
Rotational constants (GHz): 1.220, 0.180, 0.169

## C=C(O)/C=C/C(C)=O, C6H8O2

Frequencies (harmonic, cm-1): 51, 122, 126, 144, 175, 270, 328, 388, 470, 531, 564, 617, 627, 713, 830, 869, 890, 923, 979, 997, 1006, 1046, 1193, 1219, 1288, 1330, 1396, 1414, 1458, 1473, 1484, 1649, 1688, 1755, 3042, 3110, 3163, 3167, 3191, 3197, 3267, 3840
Zero-point energy: 80.0 kcal/mol
Entropy at 298.15 K (vibrations below 60 cm^-1 counted as 60): 387.1 J/(mol K)
Rotational constants (GHz): 5.180, 0.980, 0.828

## C=C(O)/C=C\C(C)=O, C6H8O2

Frequencies (harmonic, cm-1): 57, 77, 124, 236, 272, 283, 353, 474, 528, 580, 650, 692, 753, 797, 797, 834, 849, 939, 998, 1005, 1012, 1049, 1223, 1257, 1320, 1397, 1442, 1464, 1476, 1484, 1494, 1621, 1664, 1733, 3047, 3116, 3162, 3173, 3178, 3182, 3280, 3401
Zero-point energy: 80.7 kcal/mol
Entropy at 298.15 K (vibrations below 60 cm^-1 counted as 60): 377.1 J/(mol K)
Rotational constants (GHz): 5.178, 1.217, 0.992